**Computed reaction enthalpies from bond strengths (gas phase, 298.15 K, bond dissociation enthalpies in kJ/mol, from a machine-learned potential, ±3 kJ/mol)**

CS(=O)(=O)c1cccc2cc([N+](=O)[O-])[nH]c12 + chloromethane (CCl) → methane (C) + CS(=O)(=O)c1cc(Cl)cc2cc([N+](=O)[O-])[nH]c12: ΔH -14.4 kJ/mol
  broken: H-C in CS(=O)(=O)c1cccc2cc([N+](=O)[O-])[nH]c12 476.6, C-Cl in chloromethane (CCl) 349.7
  formed: H-C in methane (C) 438.0, C-Cl in CS(=O)(=O)c1cc(Cl)cc2cc([N+](=O)[O-])[nH]c12 402.7